**Computed conformers of CP(C)CC(=O)Cc1nnns1 (gas phase, atoms numbered as in the SMILES, hydrogens last, ±0.1 kcal/mol)**

{"conformer": "1", "shape": "C1-P2-C4-C5 61°; P2-C4-C5-O6 -82°; C4-C5-C7-C8 -155°; C5-C7-C8-N9 155°", "delta_e_kcal_per_mol": 0.00}
{"conformer": "2", "shape": "C1-P2-C4-C5 -76°; P2-C4-C5-O6 94°; C4-C5-C7-C8 172°; C5-C7-C8-N9 -175°", "delta_e_kcal_per_mol": 0.09}
{"conformer": "3", "shape": "C1-P2-C4-C5 -180°; P2-C4-C5-O6 -95°; C4-C5-C7-C8 78°; C5-C7-C8-N9 -87°", "delta_e_kcal_per_mol": 1.68}